Conformers, computed (gas phase, atoms numbered as in the SMILES, hydrogens last, ±0.1 kcal/mol)

CC(=O)O/C=C/C=C/C=C/CCl

{"conformer": "1", "shape": "C1-C2-O4-C5 180°; C2-O4-C5-C6 178°; C5-C6-C7-C8 179°; C7-C8-C9-C10 179°; C9-C10-C11-Cl12 -118°", "relative_energy_kcal_per_mol": 0.00}
{"conformer": "2", "shape": "C1-C2-O4-C5 -180°; C2-O4-C5-C6 -179°; C5-C6-C7-C8 30°; C7-C8-C9-C10 179°; C9-C10-C11-Cl12 -117°", "relative_energy_kcal_per_mol": 3.13}
{"conformer": "3", "shape": "C1-C2-O4-C5 179°; C2-O4-C5-C6 -9°; C5-C6-C7-C8 180°; C7-C8-C9-C10 -180°; C9-C10-C11-Cl12 116°", "relative_energy_kcal_per_mol": 3.31}
{"conformer": "4", "shape": "C1-C2-O4-C5 178°; C2-O4-C5-C6 179°; C5-C6-C7-C8 30°; C7-C8-C9-C10 179°; C9-C10-C11-Cl12 -2°", "relative_energy_kcal_per_mol": 3.94}
{"conformer": "5", "shape": "C1-C2-O4-C5 -180°; C2-O4-C5-C6 0°; C5-C6-C7-C8 180°; C7-C8-C9-C10 -180°; C9-C10-C11-Cl12 0°", "relative_energy_kcal_per_mol": 4.10}

CC(=O)O/C=C/C=C/C=C\CCl

{"conformer": "1", "shape": "C1-C2-O4-C5 -180°; C2-O4-C5-C6 178°; C5-C6-C7-C8 179°; C7-C8-C9-C10 179°; C9-C10-C11-Cl12 115°", "relative_energy_kcal_per_mol": 0.00}
{"conformer": "2", "shape": "C1-C2-O4-C5 -178°; C2-O4-C5-C6 -178°; C5-C6-C7-C8 -179°; C7-C8-C9-C10 41°; C9-C10-C11-Cl12 133°", "relative_energy_kcal_per_mol": 2.92}
{"conformer": "3", "shape": "C1-C2-O4-C5 179°; C2-O4-C5-C6 176°; C5-C6-C7-C8 -32°; C7-C8-C9-C10 -178°; C9-C10-C11-Cl12 -113°", "relative_energy_kcal_per_mol": 3.11}
{"conformer": "4", "shape": "C1-C2-O4-C5 179°; C2-O4-C5-C6 -7°; C5-C6-C7-C8 180°; C7-C8-C9-C10 -180°; C9-C10-C11-Cl12 -112°", "relative_energy_kcal_per_mol": 3.27}
{"conformer": "5", "shape": "C1-C2-O4-C5 179°; C2-O4-C5-C6 -13°; C5-C6-C7-C8 178°; C7-C8-C9-C10 -38°; C9-C10-C11-Cl12 101°", "relative_energy_kcal_per_mol": 5.19}

CC(=O)O/C=C/C=C\C=C/CCl

{"conformer": "1", "shape": "C1-C2-O4-C5 -179°; C2-O4-C5-C6 -179°; C5-C6-C7-C8 -179°; C7-C8-C9-C10 177°; C9-C10-C11-Cl12 115°", "relative_energy_kcal_per_mol": 0.00}
{"conformer": "2", "shape": "C1-C2-O4-C5 -179°; C2-O4-C5-C6 180°; C5-C6-C7-C8 -179°; C7-C8-C9-C10 -178°; C9-C10-C11-Cl12 -109°", "relative_energy_kcal_per_mol": 0.00}
{"conformer": "3", "shape": "C1-C2-O4-C5 179°; C2-O4-C5-C6 175°; C5-C6-C7-C8 174°; C7-C8-C9-C10 -55°; C9-C10-C11-Cl12 122°", "relative_energy_kcal_per_mol": 1.60}
{"conformer": "4", "shape": "C1-C2-O4-C5 178°; C2-O4-C5-C6 179°; C5-C6-C7-C8 37°; C7-C8-C9-C10 -169°; C9-C10-C11-Cl12 -110°", "relative_energy_kcal_per_mol": 2.88}
{"conformer": "5", "shape": "C1-C2-O4-C5 180°; C2-O4-C5-C6 -4°; C5-C6-C7-C8 180°; C7-C8-C9-C10 179°; C9-C10-C11-Cl12 113°", "relative_energy_kcal_per_mol": 3.04}

CC(=O)O/C=C/C=C\C=C\CCl

{"conformer": "1", "shape": "C1-C2-O4-C5 180°; C2-O4-C5-C6 -179°; C5-C6-C7-C8 -180°; C7-C8-C9-C10 178°; C9-C10-C11-Cl12 -117°", "relative_energy_kcal_per_mol": 0.00}
{"conformer": "2", "shape": "C1-C2-O4-C5 180°; C2-O4-C5-C6 -180°; C5-C6-C7-C8 180°; C7-C8-C9-C10 180°; C9-C10-C11-Cl12 0°", "relative_energy_kcal_per_mol": 0.61}
{"conformer": "3", "shape": "C1-C2-O4-C5 180°; C2-O4-C5-C6 179°; C5-C6-C7-C8 -176°; C7-C8-C9-C10 43°; C9-C10-C11-Cl12 116°", "relative_energy_kcal_per_mol": 2.78}
{"conformer": "4", "shape": "C1-C2-O4-C5 178°; C2-O4-C5-C6 171°; C5-C6-C7-C8 39°; C7-C8-C9-C10 -173°; C9-C10-C11-Cl12 115°", "relative_energy_kcal_per_mol": 2.91}
{"conformer": "5", "shape": "C1-C2-O4-C5 -180°; C2-O4-C5-C6 9°; C5-C6-C7-C8 -180°; C7-C8-C9-C10 -179°; C9-C10-C11-Cl12 117°", "relative_energy_kcal_per_mol": 2.98}

CO/C(Cc1ccc(C)cc1)=N/CNC(C)=O

{"conformer": "1", "shape": "C1-O2-C3-C4 -179°; O2-C3-C4-C5 106°; C3-C4-C5-C6 136°; C3-N12-C13-N14 -116°; N12-C13-N14-C15 88°", "relative_energy_kcal_per_mol": 0.00}
{"conformer": "2", "shape": "C1-O2-C3-C4 180°; O2-C3-C4-C5 49°; C3-C4-C5-C6 -88°; C3-N12-C13-N14 114°; N12-C13-N14-C15 -92°", "relative_energy_kcal_per_mol": 0.93}
{"conformer": "3", "shape": "C1-O2-C3-C4 -177°; O2-C3-C4-C5 101°; C3-C4-C5-C6 -66°; C3-N12-C13-N14 -167°; N12-C13-N14-C15 175°", "relative_energy_kcal_per_mol": 1.50}
{"conformer": "4", "shape": "C1-O2-C3-C4 -178°; O2-C3-C4-C5 113°; C3-C4-C5-C6 -50°; C3-N12-C13-N14 98°; N12-C13-N14-C15 69°", "relative_energy_kcal_per_mol": 1.97}
{"conformer": "5", "shape": "C1-O2-C3-C4 177°; O2-C3-C4-C5 -70°; C3-C4-C5-C6 118°; C3-N12-C13-N14 -179°; N12-C13-N14-C15 -180°", "relative_energy_kcal_per_mol": 2.99}

C=CON[C@@H]1c2nc(C(N)=O)oc2CCNC[C@@H]1C(F)(F)F

{"conformer": "1", "shape": "C1-C2-O3-N4 6°; C2-O3-N4-C5 135°; O3-N4-C5-C6 -68°; N7-C8-C9-N10 -1°; C8-C9-N10-H28 -2°", "relative_energy_kcal_per_mol": 0.00}
{"conformer": "2", "shape": "C1-C2-O3-N4 -174°; C2-O3-N4-C5 -138°; O3-N4-C5-C6 -158°; N7-C8-C9-N10 0°; C8-C9-N10-H28 -178°", "relative_energy_kcal_per_mol": 0.50}
{"conformer": "3", "shape": "C1-C2-O3-N4 -160°; C2-O3-N4-C5 112°; O3-N4-C5-C6 -65°; N7-C8-C9-N10 -1°; C8-C9-N10-H28 -180°", "relative_energy_kcal_per_mol": 0.68}
{"conformer": "4", "shape": "C1-C2-O3-N4 160°; C2-O3-N4-C5 -101°; O3-N4-C5-C6 -64°; N7-C8-C9-N10 0°; C8-C9-N10-H28 0°", "relative_energy_kcal_per_mol": 0.87}